# Calculated conformers of CS/C=N/OC(C)=O (gas phase, atoms numbered as in the SMILES, hydrogens last, ±0.1 kcal/mol)

conformer: shape, relative energy (kcal/mol)
- 1: C1-S2-C3-N4 0°; C3-N4-O5-C6 -180°; N4-O5-C6-C7 -180°, 0.00
- 2: C1-S2-C3-N4 0°; C3-N4-O5-C6 -180°; N4-O5-C6-C7 0°, 0.55
- 3: C1-S2-C3-N4 -179°; C3-N4-O5-C6 -180°; N4-O5-C6-C7 0°, 3.52
- 4: C1-S2-C3-N4 -180°; C3-N4-O5-C6 -180°; N4-O5-C6-C7 -180°, 4.13